Conformers (calculated, isolated molecules, atoms numbered as in the SMILES, hydrogens last, machine-learned potential, ±0.1 kcal/mol)

**O=C(/C=C(/O)c1cccs1)COc1ccccc1**

conformer: shape | relative energy (kcal/mol)
1: O1-C2-C3-C4 11°; C3-C4-O5-H20 167°; C3-C4-C6-C7 -39°; O1-C2-C11-O12 155°; C2-C11-O12-C13 -70° | 0.00
2: O1-C2-C3-C4 -17°; C3-C4-O5-H20 167°; C3-C4-C6-C7 -47°; O1-C2-C11-O12 149°; C2-C11-O12-C13 -66° | 0.29
3: O1-C2-C3-C4 19°; C3-C4-O5-H20 168°; C3-C4-C6-C7 -39°; O1-C2-C11-O12 -170°; C2-C11-O12-C13 -180° | 0.79
4: O1-C2-C3-C4 -16°; C3-C4-O5-H20 -168°; C3-C4-C6-C7 40°; O1-C2-C11-O12 -168°; C2-C11-O12-C13 -178° | 0.80
5: O1-C2-C3-C4 -156°; C3-C4-O5-H20 -171°; C3-C4-C6-C7 -120°; O1-C2-C11-O12 -134°; C2-C11-O12-C13 -167° | 1.81

**O=C(/C=C(\O)c1cccs1)COc1ccccc1**

1: O1-C2-C3-C4 -1°; C3-C4-O5-H20 0°; C3-C4-C6-C7 -179°; O1-C2-C11-O12 165°; C2-C11-O12-C13 -74°; hydrogen bond O5-H···O1 1.63 Å | 0.00
2: O1-C2-C3-C4 1°; C3-C4-O5-H20 0°; C3-C4-C6-C7 -9°; O1-C2-C11-O12 -167°; C2-C11-O12-C13 74°; hydrogen bond O5-H···O1 1.62 Å | 0.20
3: O1-C2-C3-C4 -1°; C3-C4-O5-H20 0°; C3-C4-C6-C7 178°; O1-C2-C11-O12 -178°; C2-C11-O12-C13 -179°; hydrogen bond O5-H···O1 1.62 Å | 0.71

**O=C(/C=C(\O)c1cccs1)CS**

1: O1-C2-C3-C4 0°; C3-C4-O5-H14 0°; C3-C4-C6-C7 178°; O1-C2-C11-S12 -99°; C2-C11-S12-H20 60°; hydrogen bond O5-H···O1 1.64 Å | 0.00
2: O1-C2-C3-C4 0°; C3-C4-O5-H14 0°; C3-C4-C6-C7 5°; O1-C2-C11-S12 95°; C2-C11-S12-H20 -59°; hydrogen bond O5-H···O1 1.63 Å | 0.31
3: O1-C2-C3-C4 -1°; C3-C4-O5-H14 0°; C3-C4-C6-C7 -2°; O1-C2-C11-S12 -106°; C2-C11-S12-H20 59°; hydrogen bond O5-H···O1 1.63 Å | 0.32
4: O1-C2-C3-C4 1°; C3-C4-O5-H14 0°; C3-C4-C6-C7 -179°; O1-C2-C11-S12 -96°; C2-C11-S12-H20 -66°; hydrogen bond O5-H···O1 1.63 Å | 0.88
5: O1-C2-C3-C4 0°; C3-C4-O5-H14 0°; C3-C4-C6-C7 -179°; O1-C2-C11-S12 -130°; C2-C11-S12-H20 -171°; hydrogen bond O5-H···O1 1.63 Å | 1.79

**O=C(/C=C(\O)c1ccncc1)CC(F)(F)F**

1: O1-C2-C3-C4 1°; C3-C4-O5-H18 0°; C3-C4-C6-C7 -18°; O1-C2-C12-C13 -112°; C2-C12-C13-F14 -67°; hydrogen bond O5-H···O1 1.64 Å | 0.00
2: O1-C2-C3-C4 1°; C3-C4-O5-H18 0°; C3-C4-C6-C7 -2°; O1-C2-C12-C13 -114°; C2-C12-C13-F14 172°; hydrogen bond O5-H···O1 1.64 Å | 0.10
3: O1-C2-C3-C4 0°; C3-C4-O5-H18 0°; C3-C4-C6-C7 16°; O1-C2-C12-C13 10°; C2-C12-C13-F14 -65°; hydrogen bond O5-H···O1 1.65 Å | 1.11

**O=C(/C=C(\O)c1ccncc1)CC1CCC1**

1: O1-C2-C3-C4 0°; C3-C4-O5-H18 0°; C3-C4-C6-C7 -17°; O1-C2-C12-C13 -10°; C2-C12-C13-C14 -175°; hydrogen bond O5-H···O1 1.63 Å | 0.00
2: O1-C2-C3-C4 1°; C3-C4-O5-H18 0°; C3-C4-C6-C7 -14°; O1-C2-C12-C13 4°; C2-C12-C13-C14 71°; hydrogen bond O5-H···O1 1.64 Å | 0.00
3: O1-C2-C3-C4 0°; C3-C4-O5-H18 0°; C3-C4-C6-C7 175°; O1-C2-C12-C13 -7°; C2-C12-C13-C14 -70°; hydrogen bond O5-H···O1 1.63 Å | 0.01
4: O1-C2-C3-C4 0°; C3-C4-O5-H18 0°; C3-C4-C6-C7 -167°; O1-C2-C12-C13 -100°; C2-C12-C13-C14 64°; hydrogen bond O5-H···O1 1.62 Å | 0.07
5: O1-C2-C3-C4 1°; C3-C4-O5-H18 0°; C3-C4-C6-C7 -14°; O1-C2-C12-C13 -103°; C2-C12-C13-C14 168°; hydrogen bond O5-H···O1 1.62 Å | 0.09

**O=C(/C=C(/O)c1ccncc1)CCCO**

1: O1-C2-C3-C4 -23°; C3-C4-O5-H17 170°; C3-C4-C6-C7 -54°; O1-C2-C12-C13 14°; C2-C12-C13-C14 78°; hydrogen bond O15-H···O1 2.11 Å | 0.00
2: O1-C2-C3-C4 3°; C3-C4-O5-H17 4°; C3-C4-C6-C7 -137°; O1-C2-C12-C13 8°; C2-C12-C13-C14 72° | 2.01
3: O1-C2-C3-C4 -7°; C3-C4-O5-H17 -173°; C3-C4-C6-C7 57°; O1-C2-C12-C13 0°; C2-C12-C13-C14 -176° | 2.47
4: O1-C2-C3-C4 179°; C3-C4-O5-H17 -179°; C3-C4-C6-C7 -97°; O1-C2-C12-C13 -5°; C2-C12-C13-C14 -83°; hydrogen bond O15-H···O1 2.09 Å | 2.58
5: O1-C2-C3-C4 1°; C3-C4-O5-H17 173°; C3-C4-C6-C7 -58°; O1-C2-C12-C13 -7°; C2-C12-C13-C14 -74° | 2.58